## Bond dissociation enthalpy by substituent (calculated, isolated molecules, 298.15 K, from a machine-learned potential, ±0.02 eV)

{"substituent": "propynyl", "molecule": "CC#CCOC(=S)CC(N)=O", "product": "CC#CC[O] + NC(=O)C[C]=S", "bond_dissociation_enthalpy_ev": 4.121}
{"substituent": "methyl", "molecule": "CCOC(=S)CC(N)=O", "product": "CC[O] + NC(=O)C[C]=S", "bond_dissociation_enthalpy_ev": 4.159}
{"substituent": "H", "molecule": "COC(=S)CC(N)=O", "product": "C[O] + NC(=O)C[C]=S", "bond_dissociation_enthalpy_ev": 4.143}
{"substituent": "aminomethyl", "molecule": "NCCOC(=S)CC(N)=O", "product": "NCC[O] + NC(=O)C[C]=S", "bond_dissociation_enthalpy_ev": 4.156}
{"substituent": "carbamoyl", "molecule": "NC(=O)COC(=S)CC(N)=O", "product": "NC(=O)C[O] + NC(=O)C[C]=S", "bond_dissociation_enthalpy_ev": 4.168}

{"substituent": "dimethylamino", "molecule": "CN(C)C1CC(=O)N(C(N)=O)C1", "product": "CN(C)[C]1CC(=O)N(C(N)=O)C1 + [H]", "bond_dissociation_enthalpy_ev": 3.947}
{"substituent": "cyclopropyl", "molecule": "NC(=O)N1CC(C2CC2)CC1=O", "product": "NC(=O)N1C[C](C2CC2)CC1=O + [H]", "bond_dissociation_enthalpy_ev": 4.115}
{"substituent": "benzyl", "molecule": "NC(=O)N1CC(Cc2ccccc2)CC1=O", "product": "NC(=O)N1C[C](Cc2ccccc2)CC1=O + [H]", "bond_dissociation_enthalpy_ev": 4.190}
{"substituent": "nitro", "molecule": "NC(=O)N1CC([N+](=O)[O-])CC1=O", "product": "NC(=O)N1C[C]([N+](=O)[O-])CC1=O + [H]", "bond_dissociation_enthalpy_ev": 4.093}
{"substituent": "methylthio", "molecule": "CSC1CC(=O)N(C(N)=O)C1", "product": "CS[C]1CC(=O)N(C(N)=O)C1 + [H]", "bond_dissociation_enthalpy_ev": 3.965}

{"substituent": "bromo", "molecule": "O=C(CBr)c1cccc(CO)c1", "product": "O=C(CBr)c1[c]c(CO)ccc1 + [H]", "bond_dissociation_enthalpy_ev": 4.873}
{"substituent": "ethynyl", "molecule": "C#CCC(=O)c1cccc(CO)c1", "product": "C#CCC(=O)c1[c]c(CO)ccc1 + [H]", "bond_dissociation_enthalpy_ev": 4.877}
{"substituent": "methoxycarbonyl", "molecule": "COC(=O)CC(=O)c1cccc(CO)c1", "product": "COC(=O)CC(=O)c1[c]c(CO)ccc1 + [H]", "bond_dissociation_enthalpy_ev": 4.778}
{"substituent": "tert-butyl", "molecule": "CC(C)(C)CC(=O)c1cccc(CO)c1", "product": "CC(C)(C)CC(=O)c1[c]c(CO)ccc1 + [H]", "bond_dissociation_enthalpy_ev": 4.850}
{"substituent": "cyclopropyl", "molecule": "O=C(CC1CC1)c1cccc(CO)c1", "product": "O=C(CC1CC1)c1[c]c(CO)ccc1 + [H]", "bond_dissociation_enthalpy_ev": 4.862}